Computed interaction energies (isolated molecules, molecules kept rigid in the shapes that they have in contact, zero with the same shapes far apart, machine-learned potential, ±0.4 kJ/mol):

C=CCCC and hydrogen chloride (Cl), C···Cl:

| distance (Å) | energy (kJ/mol) |
| --- | --- |
| 3.21 | -7 |
| 3.41 | -15 |
| 3.61 | -16 |
| 3.81 | -15 |
| 4.01 | -13 |
| 4.31 | -10 |
| 4.61 | -7 |
| 5.11 | -4 |
| 5.61 | -3 |
| 6.61 | -1 |
| 7.61 | -1 |
| 9.61 | 0 |

C=CC(Cl)Cl and acetylene (C#C), Cl···C:

| distance (Å) | energy (kJ/mol) |
| --- | --- |
| 3.27 | -7 |
| 3.47 | -11 |
| 3.67 | -12 |
| 3.87 | -12 |
| 4.07 | -10 |
| 4.37 | -8 |
| 4.67 | -6 |
| 5.17 | -4 |
| 5.67 | -3 |
| 6.67 | -1 |
| 7.67 | -1 |
| 9.67 | 0 |

C1=CC1 and methyl formate (COC=O), C···O:

| distance (Å) | energy (kJ/mol) |
| --- | --- |
| 2.82 | -5 |
| 3.02 | -11 |
| 3.22 | -12 |
| 3.42 | -12 |
| 3.62 | -10 |
| 3.92 | -8 |
| 4.22 | -6 |
| 4.72 | -3 |
| 5.22 | -2 |
| 6.22 | -1 |
| 7.22 | 0 |
| 9.22 | 0 |

N/N=C/S and hydrogen fluoride (F), N···H:

| distance (Å) | energy (kJ/mol) |
| --- | --- |
| 1.27 | -9 |
| 1.47 | -45 |
| 1.67 | -53 |
| 1.87 | -49 |
| 2.07 | -41 |
| 2.37 | -30 |
| 2.67 | -20 |
| 3.17 | -11 |
| 3.67 | -6 |
| 4.67 | -2 |
| 5.67 | -1 |
| 7.67 | 0 |

CP(C)C1=CC1 and pyrrole (c1cc[nH]c1), P···N:

| distance (Å) | energy (kJ/mol) |
| --- | --- |
| 2.99 | -11 |
| 3.19 | -20 |
| 3.39 | -22 |
| 3.59 | -21 |
| 3.79 | -18 |
| 4.09 | -14 |
| 4.39 | -11 |
| 4.89 | -7 |
| 5.39 | -4 |
| 6.39 | -2 |
| 7.39 | -1 |
| 9.39 | 0 |

O/C=C/CBr and pyrrole (c1cc[nH]c1), Br···N:

| distance (Å) | energy (kJ/mol) |
| --- | --- |
| 3.24 | -30 |
| 3.44 | -38 |
| 3.64 | -41 |
| 3.84 | -39 |
| 4.04 | -36 |
| 4.34 | -30 |
| 4.64 | -24 |
| 5.14 | -16 |
| 5.64 | -10 |
| 6.64 | -4 |
| 7.64 | -2 |
| 9.64 | 0 |